# Calculated geometry (isolated molecules, Å, at the energy minimum)

17
C5H8FNO2
H 1.643 1.992 1.672
H 0.050 -0.931 -2.922
H 1.277 -0.733 -0.590
C -0.721 -0.154 -1.104
O -1.402 0.832 -0.945
H -0.269 1.510 2.488
H -1.417 0.447 1.621
C -0.840 -1.052 -2.302
H 0.024 -1.512 0.374
H -0.883 -2.097 -1.998
C 0.329 -0.567 -0.081
H -1.722 -0.790 -2.878
O 2.411 1.248 -0.055
C 1.600 1.274 0.842
C -0.402 0.552 1.993
F -0.209 -0.446 2.943
N 0.533 0.427 0.941
SMILES: CC(=O)CN(C=O)CF

17
C4H7FN2O3
F -1.024 2.426 0.487
C -0.242 0.844 -0.941
H 0.594 1.514 -1.167
N -0.714 1.033 0.419
H 0.054 1.069 2.346
H 0.713 -0.746 -2.036
N -0.966 -1.529 -1.098
O -1.046 -2.411 -0.268
O 1.154 -0.963 -0.101
H 1.660 -0.820 1.843
C 0.782 -0.617 1.238
H -1.057 1.016 -1.636
C 0.254 -0.589 -1.063
H 1.236 1.496 1.078
C 0.395 0.845 1.338
O -1.756 -1.315 -2.002
H -0.040 -1.253 1.561
SMILES: O=[N+]([O-])[C@H]1CN(F)CCO1

20
C8H11N
N -1.402 -0.489 2.400
C -1.044 -1.009 -1.008
C 1.994 0.305 1.080
H 1.575 0.245 2.086
H 1.986 3.855 -0.059
H 3.017 -0.064 1.138
C 1.186 -0.578 0.128
C 2.010 1.703 0.649
H -0.972 -2.065 -0.744
H 1.261 -1.617 0.453
H 1.608 -0.512 -0.876
C -2.501 -0.600 -1.155
H -2.993 -1.195 -1.922
C 1.991 2.844 0.263
H -3.043 -0.740 -0.220
C -0.921 -0.339 1.359
H -0.520 -0.880 -1.956
H -2.584 0.449 -1.438
H -0.357 0.873 -0.221
C -0.291 -0.186 0.042
SMILES: C#CCC[C@H](C#N)CC

31
C14H16Si
H -4.268 1.217 -0.459
H 0.566 -2.016 0.793
H -2.944 -0.148 2.693
C 0.813 -0.464 -0.670
H 5.594 -1.000 -1.128
H 5.028 -2.594 -1.610
C -3.279 0.634 2.009
H 3.748 0.220 -2.238
H -1.466 2.444 3.007
H 5.249 -2.223 0.096
Si -2.919 2.304 2.789
H 1.415 0.980 -2.139
H -4.358 0.525 1.894
C -2.592 0.504 0.678
H -3.615 2.431 4.087
C 4.922 -1.812 -0.857
C -2.580 0.806 -1.719
H 2.905 -2.762 0.703
H -3.097 1.083 -2.628
C 1.262 -1.516 0.132
C 3.500 -1.333 -0.780
C -1.263 0.371 -1.781
C 1.732 0.146 -1.527
C -1.269 0.069 0.603
H -3.378 3.381 1.890
C -3.242 0.875 -0.499
C 3.052 -0.280 -1.578
C -0.590 -0.003 -0.615
H -0.748 -0.196 1.515
C 2.583 -1.941 0.075
H -0.760 0.297 -2.735
SMILES: Cc1ccc(-c2cccc(C[SiH3])c2)cc1

26
C11H10F2N2O
C 0.111 -1.648 2.392
C -1.048 -1.917 0.299
H -0.241 0.817 4.159
C 0.953 0.293 -3.375
H 1.905 2.780 -1.664
C -0.398 -2.471 1.393
H -0.286 -3.543 1.471
C -0.026 -0.268 2.284
O -1.135 -0.208 -2.223
C -1.869 0.051 -1.021
N 0.280 1.558 -1.606
C 0.489 0.624 3.374
H -2.831 -0.428 -1.189
H 0.627 -2.073 3.241
H 2.806 1.511 -3.665
H -0.748 1.360 1.081
C -1.188 -0.534 0.185
H 0.956 -0.475 -4.126
C -0.673 0.287 1.183
C -0.016 0.525 -2.377
N 1.452 2.007 -2.111
F 0.867 1.829 2.871
F 1.583 0.075 3.967
H -2.015 1.124 -0.899
C 1.885 1.279 -3.160
H -1.439 -2.556 -0.483
SMILES: FC(F)c1cccc(COc2cc[nH]n2)c1